# Computed isomers (gas phase, 298.15 K, from a machine-learned potential, ±0.2 kcal/mol)

## C14H19NO

isomer	enthalpy above the lowest of these (kcal/mol)
CC(C)(C)[C@H]1CC[C@H](c2ccncc2)C1=O	0.0
CC(C)(C)[C@H]1CC[C@@H](c2ccncc2)C1=O	0.0

## C13H12O

isomer	enthalpy above the lowest of these (kcal/mol)
C#CC[C@@H]1C=C[C@H](c2ccco2)C=C1	0.0
C#CC[C@@H]1C=C[C@@H](c2ccco2)C=C1	0.1

## C7H10F2N2O

isomer	enthalpy above the lowest of these (kcal/mol)
CO/C(CC(F)F)=N/CCC#N	0.0
CO/C(CC(F)F)=N\CCC#N	4.3